Calculated isomers (gas phase, 298.15 K):

C7H9NO (±0.8 kJ/mol)

isomer: relative enthalpy (kJ/mol)
CO/C=C/C=C/CC#N: 0.0
CO/C=C\C=C\CC#N: 6.5
CO/C=C/C=C\CC#N: 7.1
CO/C=C\C=C/CC#N: 12.9

C10H10O3 (±1 kJ/mol)

C=C/C=C(\OC)C(=O)c1ccco1: 0.0
C=C/C=C(/OC)C(=O)c1ccco1: 0.9

C3H6BF3O2 (±1.7 kJ/mol)

OB(O)CCC(F)(F)F: 0.0
COCBOC(F)(F)F: 300.0